**Calculated conformers (gas phase, atoms numbered as in the SMILES, hydrogens last, ±0.1 kcal/mol)**

**COC[Si](C)(C)[C@H]1CC[C@H](S)N[C@H]2CC[C@@H](N(C)C)[C@@H]12**

conformer	shape	relative energy (kcal/mol)
1	C1-O2-C3-Si4 178°; O2-C3-Si4-C5 178°; C3-Si4-C7-C8 76°; C9-C10-S11-H38 -52°; C15-C16-N17-C18 46°	0.00
2	C1-O2-C3-Si4 177°; O2-C3-Si4-C5 -61°; C3-Si4-C7-C8 38°; C9-C10-S11-H38 173°; C15-C16-N17-C18 -84°	3.25
3	C1-O2-C3-Si4 -179°; O2-C3-Si4-C5 60°; C3-Si4-C7-C8 67°; C9-C10-S11-H38 178°; C15-C16-N17-C18 -155°	6.25
4	C1-O2-C3-Si4 180°; O2-C3-Si4-C5 -61°; C3-Si4-C7-C8 64°; C9-C10-S11-H38 178°; C15-C16-N17-C18 -155°	6.30
5	C1-O2-C3-Si4 177°; O2-C3-Si4-C5 -92°; C3-Si4-C7-C8 -41°; C9-C10-S11-H38 -178°; C15-C16-N17-C18 31°	6.91

**COC[Si](C)(C)[C@H]1CC[C@H](S)N[C@@H]2CC[C@H](N(C)C)[C@H]21**

conformer	shape	relative energy (kcal/mol)
1	C1-O2-C3-Si4 178°; O2-C3-Si4-C5 170°; C3-Si4-C7-C8 -73°; C9-C10-S11-H38 -69°; C15-C16-N17-C18 -60°	0.00
2	C1-O2-C3-Si4 169°; O2-C3-Si4-C5 175°; C3-Si4-C7-C8 155°; C9-C10-S11-H38 -69°; C15-C16-N17-C18 -65°	1.06
3	C1-O2-C3-Si4 -179°; O2-C3-Si4-C5 63°; C3-Si4-C7-C8 148°; C9-C10-S11-H38 73°; C15-C16-N17-C18 62°	2.76
4	C1-O2-C3-Si4 99°; O2-C3-Si4-C5 44°; C3-Si4-C7-C8 157°; C9-C10-S11-H38 -69°; C15-C16-N17-C18 -64°	3.40
5	C1-O2-C3-Si4 180°; O2-C3-Si4-C5 58°; C3-Si4-C7-C8 -77°; C9-C10-S11-H38 172°; C15-C16-N17-C18 -61°	3.44

**COC[Si](C)(C)[C@H]1CC[C@H](S)N[C@@H]2CC[C@@H](N(C)C)[C@@H]21**

conformer	shape	relative energy (kcal/mol)
1	C1-O2-C3-Si4 178°; O2-C3-Si4-C5 -86°; C3-Si4-C7-C8 -77°; C9-C10-S11-H38 -70°; C15-C16-N17-C18 63°	0.00
2	C1-O2-C3-Si4 178°; O2-C3-Si4-C5 166°; C3-Si4-C7-C8 46°; C9-C10-S11-H38 161°; C15-C16-N17-C18 -68°	0.81
3	C1-O2-C3-Si4 177°; O2-C3-Si4-C5 45°; C3-Si4-C7-C8 -73°; C9-C10-S11-H38 -72°; C15-C16-N17-C18 60°	1.14
4	C1-O2-C3-Si4 178°; O2-C3-Si4-C5 -88°; C3-Si4-C7-C8 -76°; C9-C10-S11-H38 171°; C15-C16-N17-C18 62°	1.74
5	C1-O2-C3-Si4 -101°; O2-C3-Si4-C5 59°; C3-Si4-C7-C8 -91°; C9-C10-S11-H38 -175°; C15-C16-N17-C18 51°	5.44

**COC[Si](C)(C)[C@H]1CCC[C@H]([Si](C)(C)C[Si](C)(C)C)C1**

conformer	shape	relative energy (kcal/mol)
1	C1-O2-C3-Si4 177°; O2-C3-Si4-C5 180°; C3-Si4-C7-C8 -161°; C10-C11-Si12-C13 177°; C11-Si12-C15-Si16 -165°; Si4 on C7 axial; Si12 on C11 equatorial	0.00
2	C1-O2-C3-Si4 109°; O2-C3-Si4-C5 -51°; C3-Si4-C7-C8 -47°; C10-C11-Si12-C13 47°; C11-Si12-C15-Si16 -79°; Si4 on C7 axial; Si12 on C11 equatorial	2.27
3	C1-O2-C3-Si4 102°; O2-C3-Si4-C5 59°; C3-Si4-C7-C8 -160°; C10-C11-Si12-C13 -68°; C11-Si12-C15-Si16 70°; Si4 on C7 axial; Si12 on C11 equatorial	2.51
4	C1-O2-C3-Si4 -72°; O2-C3-Si4-C5 85°; C3-Si4-C7-C8 -171°; C10-C11-Si12-C13 -70°; C11-Si12-C15-Si16 70°; Si4 on C7 axial; Si12 on C11 equatorial	3.10
5	C1-O2-C3-Si4 180°; O2-C3-Si4-C5 -60°; C3-Si4-C7-C8 66°; C10-C11-Si12-C13 -61°; C11-Si12-C15-Si16 -56°	3.55

**COC[Si](C)(C)[C@H]1CCC[C@@H]([Si](C)(C)C[Si](C)(C)C)C1**

conformer	shape	relative energy (kcal/mol)
1	C1-O2-C3-Si4 -179°; O2-C3-Si4-C5 64°; C3-Si4-C7-C8 -50°; C10-C11-Si12-C13 67°; C11-Si12-C15-Si16 49°; Si4 on C7 equatorial; Si12 on C11 equatorial	0.00
2	C1-O2-C3-Si4 179°; O2-C3-Si4-C5 -64°; C3-Si4-C7-C8 -72°; C10-C11-Si12-C13 -56°; C11-Si12-C15-Si16 -165°; Si4 on C7 equatorial; Si12 on C11 equatorial	1.41
3	C1-O2-C3-Si4 -98°; O2-C3-Si4-C5 52°; C3-Si4-C7-C8 -61°; C10-C11-Si12-C13 -71°; C11-Si12-C15-Si16 60°; Si4 on C7 equatorial; Si12 on C11 equatorial	2.75
4	C1-O2-C3-Si4 71°; O2-C3-Si4-C5 155°; C3-Si4-C7-C8 53°; C10-C11-Si12-C13 -177°; C11-Si12-C15-Si16 104°; Si4 on C7 equatorial; Si12 on C11 equatorial	4.52
5	C1-O2-C3-Si4 81°; O2-C3-Si4-C5 7°; C3-Si4-C7-C8 60°; C10-C11-Si12-C13 178°; C11-Si12-C15-Si16 166°; Si4 on C7 equatorial; Si12 on C11 equatorial	4.88

**COC[Si](C)(C)COC(=O)c1oncc1S(=O)(=O)Nc1ccco1**

conformer	shape	relative energy (kcal/mol)
1	C1-O2-C3-Si4 179°; O2-C3-Si4-C5 54°; C3-Si4-C7-O8 53°; Si4-C7-O8-C9 -91°; C7-O8-C9-O10 -7°; hydrogen bond N19-H···O10 2.12 Å	0.00
2	C1-O2-C3-Si4 176°; O2-C3-Si4-C5 -174°; C3-Si4-C7-O8 -54°; Si4-C7-O8-C9 -177°; C7-O8-C9-O10 2°; hydrogen bond N19-H···O10 2.10 Å	1.25
3	C1-O2-C3-Si4 176°; O2-C3-Si4-C5 172°; C3-Si4-C7-O8 -169°; Si4-C7-O8-C9 99°; C7-O8-C9-O10 5°	2.39
4	C1-O2-C3-Si4 179°; O2-C3-Si4-C5 58°; C3-Si4-C7-O8 176°; Si4-C7-O8-C9 -95°; C7-O8-C9-O10 1°	2.92
5	C1-O2-C3-Si4 -71°; O2-C3-Si4-C5 88°; C3-Si4-C7-O8 163°; Si4-C7-O8-C9 -87°; C7-O8-C9-O10 -2°; hydrogen bond N19-H···O10 2.11 Å	3.59